# Tautomers (computed, isolated molecules, 298.15 K, from a machine-learned potential, ±0.02 eV)

tautomer A: tautomer B | ΔH (A to B) (eV) | ΔG (A to B) (eV) | B at equilibrium (%)
- C=C(O)Oc1ccnc(C(=O)OC)n1: COC(=O)c1nccc(OC(C)=O)n1 | -0.830 | -0.874 | >99
- COC(=O)c1nccc(=S)[nH]1: COC(=O)c1nccc(S)n1 | 0.135 | 0.120 | <1
- COC(=O)c1nc(=S)cc[nH]1: COC(=O)c1nccc(S)n1 | -0.252 | -0.253 | >99
- COC1=CC=NC(=C(C)C)N1: COc1ccnc(C(C)C)n1 | -1.177 | -1.126 | >99
- COC1=CC=NC(=CC(=O)O)N1: COc1ccnc(CC(=O)O)n1 | -0.496 | -0.513 | >99
- COC1=NC(=CC(=O)O)NC=C1: COc1ccnc(CC(=O)O)n1 | -0.169 | -0.189 | >99
- COc1ccnc(C=C(O)O)n1: COc1ccnc(CC(=O)O)n1 | -0.371 | -0.396 | >99